Enthalpies of homolysis (computed, gas phase, 298.15 K, ±2 kJ/mol)

O=C(O)CNS(=O)(=O)CC(=O)O:

bond	radicals formed	enthalpy of homolysis (kJ/mol)
O-H	[O]C(=O)CS(=O)(=O)NCC(=O)O + [H]	466
O-H	[O]C(=O)CNS(=O)(=O)CC(=O)O + [H]	465
C-O	O=[C]CNS(=O)(=O)CC(=O)O + [OH]	458
C-O	O=[C]CS(=O)(=O)NCC(=O)O + [OH]	456
N-H	O=C(O)C[N]S(=O)(=O)CC(=O)O + [H]	443
C-H	O=C(O)[CH]S(=O)(=O)NCC(=O)O + [H]	412
C-C	[CH2]S(=O)(=O)NCC(=O)O + O=[C]O	385
C-N	[CH2]C(=O)O + [NH]S(=O)(=O)CC(=O)O	365
C-C	O=[C]O + [CH2]NS(=O)(=O)CC(=O)O	364
C-H	O=C(O)[CH]NS(=O)(=O)CC(=O)O + [H]	363
N-S	[NH]CC(=O)O + O=C(O)C[S](=O)=O	322
C-S	O=C(O)CN[S](=O)=O + [CH2]C(=O)O	284

C=CC=C(C=C)C(=O)N(C)C:

bond	radicals formed	enthalpy of homolysis (kJ/mol)
C-C	[CH]=C + [CH]=C(C=C)C(=O)N(C)C	494
C-H	[CH]=CC(=CC=C)C(=O)N(C)C + [H]	469
C-C	C=CC=[C]C(=O)N(C)C + [CH]=C	469
C-H	[CH]=CC=C(C=C)C(=O)N(C)C + [H]	468
C-H	C=C[C]=C(C=C)C(=O)N(C)C + [H]	436
C-H	C=[C]C(=CC=C)C(=O)N(C)C + [H]	406
C-H	C=[C]C=C(C=C)C(=O)N(C)C + [H]	400
C-H	[CH2]N(C)C(=O)C(C=C)=CC=C + [H]	390
C-N	C=CC=C(C=C)C(=O)[N]C + [CH3]	380
C-N	C=CC=C([C]=O)C=C + C[N]C	375
C-C	C=C[C]=CC=C + CN(C)[C]=O	368

CS(=O)(=O)C1CCC(C(N)=O)CC1:

bond	radicals formed	enthalpy of homolysis (kJ/mol)
N-H	CS(=O)(=O)C1CCC(C([NH])=O)CC1 + [H]	470
C-H	[CH2]S(=O)(=O)C1CCC(C(N)=O)CC1 + [H]	438
C-H	CS(=O)(=O)C1[CH]CC(C(N)=O)CC1 + [H]	417
C-H	CS(=O)(=O)C1C[CH]C(C(N)=O)CC1 + [H]	415
C-N	CS(=O)(=O)C1CCC([C]=O)CC1 + [NH2]	414
C-H	CS(=O)(=O)[C]1CCC(C(N)=O)CC1 + [H]	410
C-H	CS(=O)(=O)C1CC[C](C(N)=O)CC1 + [H]	390
C-C	CS(=O)(=O)C1CC[CH]CC1 + N[C]=O	362
C-S	C[S](=O)=O + NC(=O)C1CC[CH]CC1	304
C-S	[CH3] + NC(=O)C1CCC([S](=O)=O)CC1	298

COC(=O)c1cc(C)[nH]n1:

bond	radicals formed	enthalpy of homolysis (kJ/mol)
C-H	COC(=O)c1[c]c(C)[nH]n1 + [H]	510
C-C	COC(=O)c1c[c][nH]n1 + [CH3]	468
C-C	CO[C]=O + Cc1c[c]n[nH]1	463
N-H	COC(=O)C1=N[N]C(C)=C1 + [H]	446
C-O	C[O] + Cc1cc([C]=O)n[nH]1	417
C-H	[CH2]OC(=O)c1cc(C)[nH]n1 + [H]	414
C-H	[CH2]c1cc(C(=O)OC)n[nH]1 + [H]	378
C-O	[CH3] + Cc1cc(C([O])=O)n[nH]1	367

O=C1CCC([N+](=O)[O-])CC1:

bond	radicals formed	enthalpy of homolysis (kJ/mol)
C-H	O=C1C[CH]C([N+](=O)[O-])CC1 + [H]	411
C-H	O=C1CC[C]([N+](=O)[O-])CC1 + [H]	398
C-H	O=C1[CH]CC([N+](=O)[O-])CC1 + [H]	383
C-N	O=C1CC[CH]CC1 + O=[N+][O-]	257

CC(=O)Oc1c[nH]c2cc(C(C)=O)ccc12:

bond	radicals formed	enthalpy of homolysis (kJ/mol)
C-H	CC(=O)Oc1[c][nH]c2cc(C(C)=O)ccc12 + [H]	502
C-H	CC(=O)Oc1c[nH]c2cc(C(C)=O)c[c]c12 + [H]	477
C-H	CC(=O)Oc1c[nH]c2[c]c(C(C)=O)ccc12 + [H]	474
C-H	CC(=O)Oc1c[nH]c2cc(C(C)=O)[c]cc12 + [H]	470
C-O	CC([O])=O + CC(=O)c1ccc2[c]c[nH]c2c1	439
C-C	CC(=O)Oc1c[nH]c2c[c]ccc12 + C[C]=O	415
C-H	[CH2]C(=O)Oc1c[nH]c2cc(C(C)=O)ccc12 + [H]	410
C-H	[CH2]C(=O)c1ccc2c(OC(C)=O)c[nH]c2c1 + [H]	405
C-C	[CH3] + CC(=O)c1ccc2c(O[C]=O)c[nH]c2c1	398
N-H	CC(=O)OC1=C[N]c2cc(C(C)=O)ccc21 + [H]	375
C-C	CC(=O)Oc1c[nH]c2cc([C]=O)ccc12 + [CH3]	354
C-O	C[C]=O + CC(=O)c1ccc2c([O])c[nH]c2c1	284

O=C=CC(F)(F)F:

bond	radicals formed	enthalpy of homolysis (kJ/mol)
C-F	O=C=C[C](F)F + [F]	511
C-H	O=C=[C]C(F)(F)F + [H]	457
C-C	[CH]=C=O + F[C](F)F	419